Geometry, computed (isolated molecules, Å, at the energy minimum)

14
C5H4N2O2S
H -2.2381 1.5947 0.0260
C -1.3669 1.0439 0.3822
C 0.7207 -0.0977 -0.5410
H -2.3144 0.3241 2.2524
C -1.8318 -0.0359 1.3286
N 1.2745 0.0832 0.6417
S 2.7395 -0.6506 0.6204
O -1.7126 -1.2149 1.1113
C -0.6394 0.4684 -0.8094
C 2.5370 -1.1681 -0.9960
O -1.1124 0.4575 -1.9184
H -0.7264 1.7295 0.9394
H 3.2754 -1.7405 -1.5354
N 1.3949 -0.7937 -1.5018

Structure: O=CCC(=O)c1ncsn1

17
C6H9NO
H 4.3242 0.2625 0.2289
H 0.2662 -0.2400 1.2594
C -1.6293 -1.1509 -0.4736
H -3.4080 -0.1633 0.4300
H -2.1402 -1.3391 -1.4044
H -0.0841 1.4649 1.1992
C -2.3854 -0.4478 0.6225
C -1.2998 0.2697 -0.1244
O 1.0184 0.9691 -1.5616
H -2.1806 -0.7423 1.6415
H -0.9210 -1.9129 -0.1814
C 3.3365 0.2011 -0.2126
N 2.3951 0.8932 0.2849
C -0.0092 0.5686 0.5773
C 1.1378 0.8003 -0.3727
H 3.1908 -0.4509 -1.0742
H -1.6114 1.0175 -0.8387

Structure: C=NC(=O)CC1CC1

16
C5H7FN2O
H 1.6747 -2.6103 0.3660
C 0.6076 -2.6901 0.1649
N 0.7927 1.8611 -0.8893
H -0.0981 -1.1212 1.4216
H -1.5557 3.5431 0.3267
H -1.6811 0.8766 0.9595
C 0.1597 0.8535 -0.2597
O 0.6790 -0.3817 -0.3426
C -0.8775 2.7595 0.0368
N 0.1676 3.0513 -0.7205
H -1.0887 -1.4029 -0.0319
H 0.1603 -3.4309 0.8271
C -0.0687 -1.3663 0.3561
C -0.9448 1.3859 0.3670
F 0.4484 -3.1256 -1.1366
H 1.6246 1.7981 -1.4449

Structure: FCCOc1ccn[nH]1

20
C9H9NS
H 0.8356 -0.1869 1.9431
C -0.8220 -0.9755 0.8533
H -0.7468 -1.8554 -1.1069
C 0.6000 -1.0650 1.3334
C -3.2614 -0.5815 0.6868
S -2.0423 -0.2930 1.8560
H 2.7226 3.6481 -2.6373
C -1.3471 -1.4003 -0.3344
C 1.4182 1.2481 -0.1069
C 2.3507 2.9677 -1.9126
C 1.9198 2.2070 -1.0840
H 2.5541 -0.2875 -1.2463
N 1.5254 -1.2183 0.2145
H 0.7142 -1.9395 1.9729
H -4.2801 -0.2961 0.8851
H 0.3262 1.2748 -0.0818
C 1.8719 -0.1676 -0.4088
H -3.3472 -1.4377 -1.2884
C -2.7496 -1.1740 -0.4299
H 1.7580 1.5327 0.8922

Structure: C#CC/C=N\Cc1cccs1

19
C7H8N2O2
H -1.8905 0.2164 -1.6220
H -0.5213 3.2762 0.1879
H 1.8041 -0.3091 1.5262
N 0.4886 0.9808 0.6222
O 0.9654 -2.6314 0.3388
C 0.9878 -0.2445 0.8219
C 2.0437 -2.7951 1.2439
H 2.2732 -3.8548 1.2463
H 2.9187 -2.2317 0.9167
C -0.5198 1.1259 -0.2367
H -0.9488 -2.0818 -1.2421
C -1.0740 0.0461 -0.9366
H 1.7630 -2.4798 2.2498
H -2.9898 4.1893 -1.7972
C -1.0065 2.4986 -0.3939
C 0.4969 -1.3721 0.1707
C -0.5597 -1.2139 -0.7293
O -2.2610 4.1237 -1.1764
N -1.9700 2.7572 -1.1901

Structure: COc1ccc(/C=N/O)nc1

15
C4H6N2O3
N 2.2754 1.5229 -0.9312
H 2.5880 0.6674 -1.3465
O 0.7409 2.6259 0.3081
H 0.7598 -0.5605 -0.6337
O -0.2979 -2.7921 0.6745
H -1.1123 1.1975 1.0218
C -1.6527 -0.9107 0.7320
H -2.6362 -0.7453 0.2998
H -1.7385 -1.1753 1.7828
H 2.8373 2.3491 -1.0171
O -1.3968 -2.2763 -1.1254
C 1.1229 1.5979 -0.2181
C -0.7753 0.2831 0.5480
C 0.3647 0.3166 -0.1355
N -1.0795 -2.1004 0.0406

Structure: NC(=O)/C=C/C[N+](=O)[O-]